Computed proton affinities (gas phase, 298.15 K, from a machine-learned potential, ±0.5 kcal/mol)

CCCC(=O)NCC(C)=O

{"ion_formed": "CCCC(=[OH+])NCC(C)=O", "atom": "O", "proton_affinity_kcal_per_mol": 217.1}

CCCC(=O)NCC(N)=O

{"ion_formed": "CCCC(=[OH+])NCC(N)=O", "atom": "O", "proton_affinity_kcal_per_mol": 220.6}

CCCC(=O)NCC=O

{"ion_formed": "CCCC(=[OH+])NCC=O", "atom": "O", "proton_affinity_kcal_per_mol": 213.9}

CCCC(=O)NCCO

{"ion_formed": "CCCC(=[OH+])NCCO", "atom": "O", "proton_affinity_kcal_per_mol": 222.2}

CCCC(=O)NCN

{"ion_formed": "CCCC(=[OH+])NCN", "atom": "O", "proton_affinity_kcal_per_mol": 221.7}
{"ion_formed": "CCCC(=O)NC[NH3+]", "atom": "N", "proton_affinity_kcal_per_mol": 221.6}

CCCC(=O)NCN(C)C

{"ion_formed": "CCCC(=O)NC[NH+](C)C", "atom": "N", "proton_affinity_kcal_per_mol": 233.7}

CCCC(=O)NCO

{"ion_formed": "CCCC(=[OH+])NCO", "atom": "O", "proton_affinity_kcal_per_mol": 211.7}

CCCC(=O)NCS(C)(=O)=O

{"ion_formed": "CCCC(=[OH+])NCS(C)(=O)=O", "atom": "O", "proton_affinity_kcal_per_mol": 211.6}

CCCC(=O)NC[N+](=O)[O-]

{"ion_formed": "CCCC(=[OH+])NC[N+](=O)[O-]", "atom": "O", "proton_affinity_kcal_per_mol": 201.7}

CCCC(=O)NCc1ccc(C(F)(F)F)cc1

{"ion_formed": "CCCC(=[OH+])NCc1ccc(C(F)(F)F)cc1", "atom": "O", "proton_affinity_kcal_per_mol": 213.4}

CCCC(=O)NCc1ccc(N)cc1

{"ion_formed": "CCCC(=[OH+])NCc1ccc(N)cc1", "atom": "O", "proton_affinity_kcal_per_mol": 224.0}
{"ion_formed": "CCCC(=O)NCc1ccc([NH3+])cc1", "atom": "N", "proton_affinity_kcal_per_mol": 212.8}

CCCC(=O)NCc1ccccc1

{"ion_formed": "CCCC(=[OH+])NCc1ccccc1", "atom": "O", "proton_affinity_kcal_per_mol": 219.0}